Reaction enthalpies from bond strengths, computed (gas phase, 298.15 K, bond dissociation enthalpies in kJ/mol, ±3 kJ/mol):

CSc1cnc(NC(=O)c2nnncc2CN)[nH]1 + hydrogen chloride, Cl -> CSc1[nH]c(NC(=O)c2nnncc2CN)nc1Cl + hydrogen, [H][H]
Broken: C-H in CSc1cnc(NC(=O)c2nnncc2CN)[nH]1 496.2, Cl-H in hydrogen chloride, Cl 431.1
Formed: C-Cl in CSc1[nH]c(NC(=O)c2nnncc2CN)nc1Cl 423.2, H-H in hydrogen, [H][H] 435.4
ΔH = 927.3 - 858.6 = 68.7 kJ/mol